Dissociation curves (calculated, isolated molecules, molecules kept rigid in the shapes that they have in contact, zero with the same shapes far apart, ±0.4 kJ/mol)

methylamine, CN and bromomethane, CBr, N···Br:

distance (Å): energy (kJ/mol)
3.21: -9
3.41: -16
3.61: -17
3.81: -16
4.01: -14
4.31: -11
4.61: -8
5.11: -5
5.61: -3
6.61: -1
7.61: -1
9.61: 0

c1cn[nH]c1 and phenol, Oc1ccccc1, N···H:

1.51: -16
1.71: -38
1.91: -43
2.11: -41
2.31: -35
2.61: -27
2.91: -20
3.41: -12
3.91: -8
4.91: -3
5.91: -2
7.91: -1